# Calculated bond strengths of CSC(CN)CS (gas phase, 298.15 K, ±0.4 kcal/mol)

| bond | radicals formed | bond dissociation enthalpy (kcal/mol) |
| --- | --- | --- |
| N-H | CSC(C[NH])CS + [H] (hydrogen atom) | 99.3 |
| C-H | [CH2]SC(CN)CS + [H] (hydrogen atom) | 93.0 |
| C-H | CSC([CH]S)CN + [H] (hydrogen atom) | 93.0 |
| C-H | CS[C](CN)CS + [H] (hydrogen atom) | 92.1 |
| C-H | CSC([CH]N)CS + [H] (hydrogen atom) | 91.1 |
| S-H | CSC(CN)C[S] + [H] (hydrogen atom) | 86.7 |
| C-N | [CH2]C(CS)SC + [NH2] (amino radical) | 85.5 |
| C-C | CS[CH]CN + [CH2]S | 76.8 |
| C-C | CS[CH]CS + [CH2]N | 74.6 |
| C-S | [CH2]C(CN)SC + [SH] (sulfanyl radical) | 74.2 |
| C-S | [CH3] (methyl radical) + NCC([S])CS | 73.4 |
| C-S | C[S] + NC[CH]CS | 71.4 |